Conformers (calculated, isolated molecules, atoms numbered as in the SMILES, hydrogens last, ±0.004 eV)

**C1C[C@@H]2[C@@H](C1)NCO[C@H]2CNC1CCOCC1**

conformer	shape	ΔE (eV)
1	O8-C9-C10-N11 62°; C9-C10-N11-C12 -170°; C10-N11-C12-C13 169°; C2 on C3 equatorial; C5 on C4 equatorial; C10 on C9 equatorial; N11 on C12 equatorial	0.000
2	O8-C9-C10-N11 -63°; C9-C10-N11-C12 169°; C10-N11-C12-C13 -65°; C2 on C3 equatorial; C5 on C4 equatorial; C10 on C9 equatorial; N11 on C12 equatorial	0.075
3	O8-C9-C10-N11 76°; C9-C10-N11-C12 -61°; C10-N11-C12-C13 178°; C2 on C3 equatorial; C5 on C4 equatorial; C10 on C9 equatorial; N11 on C12 equatorial	0.089
4	O8-C9-C10-N11 -75°; C9-C10-N11-C12 61°; C10-N11-C12-C13 63°; C2 on C3 equatorial; C5 on C4 equatorial; C10 on C9 equatorial; N11 on C12 equatorial	0.103
5	O8-C9-C10-N11 -54°; C9-C10-N11-C12 -63°; C10-N11-C12-C13 -43°; C2 on C3 equatorial; C5 on C4 equatorial; C10 on C9 equatorial; N11 on C12 equatorial	0.163

**C[S@](=O)c1ccc(C(=O)O)[nH]1**

conformer	shape	ΔE (eV)
1	C1-S2-C4-C5 -76°; C6-C7-C8-O9 180°; C7-C8-O10-H17 -180°	0.000
2	C1-S2-C4-C5 -75°; C6-C7-C8-O9 0°; C7-C8-O10-H17 180°	0.030
3	C1-S2-C4-C5 93°; C6-C7-C8-O9 179°; C7-C8-O10-H17 180°	0.123
4	C1-S2-C4-C5 79°; C6-C7-C8-O9 -1°; C7-C8-O10-H17 180°	0.179
5	C1-S2-C4-C5 -77°; C6-C7-C8-O9 -179°; C7-C8-O10-H17 0°	0.212